# Conformers (computed, gas phase, atoms numbered as in the SMILES, hydrogens last, machine-learned potential, ±0.1 kcal/mol)

## COC(=O)[C@H]1CC[C@H](NC(=O)[C@@H]2CC[C@@H]3CCS[C@@H]3CC2)CC1

conformer	shape	ΔE (kcal/mol)
1	C1-O2-C3-O4 -2°; O2-C3-C5-C6 162°; C7-C8-N9-C10 158°; C8-N9-C10-O11 -2°; N9-C10-C12-C13 -179°; C3 on C5 equatorial; N9 on C8 equatorial	0.00
2	C1-O2-C3-O4 -1°; O2-C3-C5-C6 164°; C7-C8-N9-C10 159°; C8-N9-C10-O11 0°; N9-C10-C12-C13 -173°; C3 on C5 equatorial; N9 on C8 equatorial	0.02
3	C1-O2-C3-O4 -1°; O2-C3-C5-C6 155°; C7-C8-N9-C10 76°; C8-N9-C10-O11 8°; N9-C10-C12-C13 -138°; C3 on C5 equatorial; N9 on C8 equatorial	1.51
4	C1-O2-C3-O4 1°; O2-C3-C5-C6 80°; C7-C8-N9-C10 110°; C8-N9-C10-O11 1°; N9-C10-C12-C13 -118°; C3 on C5 equatorial; N9 on C8 equatorial	1.94
5	C1-O2-C3-O4 -1°; O2-C3-C5-C6 -77°; C7-C8-N9-C10 76°; C8-N9-C10-O11 6°; N9-C10-C12-C13 -137°; C3 on C5 equatorial; N9 on C8 equatorial	1.99

## COC(=O)[C@@H]1CC[C@@H](NC(=O)N[C@H]2C[C@@H]3CCCC[C@]3(SC)C2)O1

conformer	shape	ΔE (kcal/mol)
1	C1-O2-C3-O4 0°; O2-C3-C5-C6 -69°; C7-C8-N9-C10 -177°; C8-N9-C10-O11 -172°; N9-C10-N12-C13 -174°	0.00
2	C1-O2-C3-O4 -1°; O2-C3-C5-C6 -83°; C7-C8-N9-C10 -78°; C8-N9-C10-O11 15°; N9-C10-N12-C13 -165°; C14 on C15 equatorial; S21 on C20 equatorial; C23 on C20 axial	0.22
3	C1-O2-C3-O4 0°; O2-C3-C5-C6 84°; C7-C8-N9-C10 -99°; C8-N9-C10-O11 14°; N9-C10-N12-C13 -168°; C14 on C15 axial; S21 on C20 axial; C23 on C20 equatorial	1.60
4	C1-O2-C3-O4 2°; O2-C3-C5-C6 -152°; C7-C8-N9-C10 62°; C8-N9-C10-O11 -15°; N9-C10-N12-C13 23°; C14 on C15 equatorial; S21 on C20 equatorial; C23 on C20 axial	1.82
5	C1-O2-C3-O4 -1°; O2-C3-C5-C6 89°; C7-C8-N9-C10 -83°; C8-N9-C10-O11 14°; N9-C10-N12-C13 -168°	2.28